Conformers, calculated (gas phase, atoms numbered as in the SMILES, hydrogens last, machine-learned potential, ±0.004 eV):

O=[N+]([O-])[C@H]1C[C@H]1/C=C\S:

conformer: shape | energy above the lowest (eV)
1: O1-N2-C4-C5 162°; C5-C6-C7-C8 -165°; C7-C8-S9-H16 159° | 0.000
2: O1-N2-C4-C5 163°; C5-C6-C7-C8 166°; C7-C8-S9-H16 -15° | 0.029
3: O1-N2-C4-C5 -21°; C5-C6-C7-C8 -66°; C7-C8-S9-H16 -179° | 0.051
4: O1-N2-C4-C5 163°; C5-C6-C7-C8 -76°; C7-C8-S9-H16 3° | 0.062

CSc1ccccc1NC(=O)N(C(C)=O)C1CCC1:

1: C1-S2-C3-C4 104°; C7-C8-N9-C10 -8°; C8-N9-C10-O11 1°; N9-C10-N12-C13 25°; C10-N12-C13-C14 168°; hydrogen bond N9-H···O15 1.83 Å | 0.000
2: C1-S2-C3-C4 -106°; C7-C8-N9-C10 14°; C8-N9-C10-O11 -2°; N9-C10-N12-C13 -23°; C10-N12-C13-C14 -170°; hydrogen bond N9-H···O15 1.81 Å | 0.002
3: C1-S2-C3-C4 108°; C7-C8-N9-C10 0°; C8-N9-C10-O11 -2°; N9-C10-N12-C13 -24°; C10-N12-C13-C14 -153°; hydrogen bond N9-H···O15 1.79 Å | 0.057
4: C1-S2-C3-C4 106°; C7-C8-N9-C10 7°; C8-N9-C10-O11 -2°; N9-C10-N12-C13 -22°; C10-N12-C13-C14 -153°; hydrogen bond N9-H···O15 1.78 Å | 0.060

C=C[C@H](CC#N)C[C@H](C=C)[N+](=O)[O-]:

1: C1-C2-C3-C4 -119°; C2-C3-C4-C5 176°; C2-C3-C7-C8 -68°; C3-C7-C8-C9 -171°; C7-C8-C9-C10 123° | 0.000
2: C1-C2-C3-C4 -113°; C2-C3-C4-C5 64°; C2-C3-C7-C8 -63°; C3-C7-C8-C9 -67°; C7-C8-C9-C10 121° | 0.006
3: C1-C2-C3-C4 -119°; C2-C3-C4-C5 -68°; C2-C3-C7-C8 178°; C3-C7-C8-C9 174°; C7-C8-C9-C10 8° | 0.014
4: C1-C2-C3-C4 -120°; C2-C3-C4-C5 173°; C2-C3-C7-C8 -70°; C3-C7-C8-C9 -76°; C7-C8-C9-C10 -7° | 0.037
5: C1-C2-C3-C4 -117°; C2-C3-C4-C5 58°; C2-C3-C7-C8 -180°; C3-C7-C8-C9 173°; C7-C8-C9-C10 121° | 0.040

C=C[C@H](CC#N)C[C@@H](C=C)[N+](=O)[O-]:

1: C1-C2-C3-C4 -123°; C2-C3-C4-C5 180°; C2-C3-C7-C8 -62°; C3-C7-C8-C9 -178°; C7-C8-C9-C10 -121° | 0.000
2: C1-C2-C3-C4 -125°; C2-C3-C4-C5 61°; C2-C3-C7-C8 -64°; C3-C7-C8-C9 -179°; C7-C8-C9-C10 -122° | 0.010
3: C1-C2-C3-C4 11°; C2-C3-C4-C5 -72°; C2-C3-C7-C8 -57°; C3-C7-C8-C9 -175°; C7-C8-C9-C10 -122° | 0.035
4: C1-C2-C3-C4 -123°; C2-C3-C4-C5 60°; C2-C3-C7-C8 -63°; C3-C7-C8-C9 177°; C7-C8-C9-C10 0° | 0.057
5: C1-C2-C3-C4 -118°; C2-C3-C4-C5 -66°; C2-C3-C7-C8 -180°; C3-C7-C8-C9 59°; C7-C8-C9-C10 -127° | 0.058

O=C(O)[C@H](Cc1ccncc1)c1cccs1:

1: O1-C2-O3-H17 2°; O1-C2-C4-C5 27°; C2-C4-C5-C6 175°; C4-C5-C6-C7 90°; C2-C4-C12-C13 -128° | 0.000
2: O1-C2-O3-H17 1°; O1-C2-C4-C5 38°; C2-C4-C5-C6 66°; C4-C5-C6-C7 82°; C2-C4-C12-C13 43° | 0.000
3: O1-C2-O3-H17 -3°; O1-C2-C4-C5 -123°; C2-C4-C5-C6 173°; C4-C5-C6-C7 93°; C2-C4-C12-C13 -128° | 0.029
4: O1-C2-O3-H17 -1°; O1-C2-C4-C5 -128°; C2-C4-C5-C6 173°; C4-C5-C6-C7 -83°; C2-C4-C12-C13 57° | 0.043
5: O1-C2-O3-H17 0°; O1-C2-C4-C5 -9°; C2-C4-C5-C6 -77°; C4-C5-C6-C7 90°; C2-C4-C12-C13 40° | 0.058

FC(F)[C@H]1C[C@H]2NCCC[C@H]21:

conformer: shape; energy above the lowest (eV)
1: F1-C2-C4-C5 75°; 0.000
2: F1-C2-C4-C5 72°; 0.033
3: F1-C2-C4-C5 -161°; 0.076
4: F1-C2-C4-C5 -175°; 0.106
5: F1-C2-C4-C5 70°; 0.122